**Conformers of CN(C)CN(C)/C=C\C=O (computed, gas phase, atoms numbered as in the SMILES, hydrogens last, from a machine-learned potential, ±0.4 kJ/mol)**

conformer: shape | energy above the lowest (kJ/mol)
1: C1-N2-C4-N5 -169°; N2-C4-N5-C6 64°; C4-N5-C7-C8 171°; C7-C8-C9-O10 179° | 0.0
2: C1-N2-C4-N5 63°; N2-C4-N5-C6 67°; C4-N5-C7-C8 165°; C7-C8-C9-O10 -11° | 0.1
3: C1-N2-C4-N5 -169°; N2-C4-N5-C6 63°; C4-N5-C7-C8 176°; C7-C8-C9-O10 -180° | 0.2
4: C1-N2-C4-N5 -65°; N2-C4-N5-C6 87°; C4-N5-C7-C8 172°; C7-C8-C9-O10 -180° | 2.9
5: C1-N2-C4-N5 174°; N2-C4-N5-C6 113°; C4-N5-C7-C8 14°; C7-C8-C9-O10 -173° | 9.0